Computed positions (Å), relaxed positions (Å), forces (eV/Å, ±0.009) and work on the way back, half of force times distance (eV), a distorted molecule. Atoms in the order of the SMILES, hydrogens last

# C=C[C@H](O/C=C/N)[Si](C)(C)C

{"atoms": ["C", "C", "C", "O", "C", "C", "N", "Si", "C", "C", "C", "H", "H", "H", "H", "H", "H", "H", "H", "H", "H", "H", "H", "H", "H", "H", "H", "H"],
 "positions": [[1.01, -1.71, -1.93], [-0.02, -1.6, -1.08], [-0.41, -0.5, -0.19], [0.14, 0.71, -0.76], [-0.6, 1.19, -1.83], [-0.69, 2.45, -2.14], [-1.16, 2.96, -3.36], [0.22, -0.43, 1.54], [2.13, -0.34, 1.46], [-0.26, -2.13, 2.35], [-0.51, 0.96, 2.44], [1.5, -0.89, -2.21], [1.25, -2.75, -2.39], [-0.57, -2.63, -0.71], [-1.45, -0.35, -0.18], [-0.95, 0.39, -2.54], [-0.3, 3.25, -1.32], [-1.62, 2.3, -4.02], [-1.9, 3.74, -3.12], [2.39, 0.55, 1.07], [2.64, -0.36, 2.53], [2.53, -1.25, 1.0], [0.0, -2.15, 3.39], [-1.36, -2.26, 2.35], [0.06, -3.0, 1.91], [-1.54, 0.93, 2.52], [-0.08, 0.98, 3.51], [-0.15, 1.84, 1.93]],
 "relaxed_positions": [[0.95, -1.74, -1.92], [-0.01, -1.69, -1.0], [-0.4, -0.46, -0.23], [0.15, 0.74, -0.79], [-0.54, 1.17, -1.9], [-0.71, 2.48, -2.12], [-1.2, 3.03, -3.32], [0.24, -0.51, 1.56], [2.1, -0.4, 1.51], [-0.32, -2.11, 2.35], [-0.49, 0.96, 2.46], [1.51, -0.85, -2.2], [1.19, -2.67, -2.42], [-0.55, -2.59, -0.73], [-1.49, -0.39, -0.2], [-0.85, 0.41, -2.6], [-0.37, 3.19, -1.38], [-1.59, 2.34, -3.93], [-1.88, 3.76, -3.15], [2.41, 0.52, 1.01], [2.52, -0.41, 2.52], [2.52, -1.24, 0.96], [-0.02, -2.14, 3.4], [-1.4, -2.22, 2.31], [0.13, -2.97, 1.86], [-1.57, 0.89, 2.51], [-0.11, 1.02, 3.49], [-0.22, 1.88, 1.95]],
 "forces": [[-2.07, -4.99, 0.21], [-1.2, -4.64, 2.05], [0.92, 1.53, -2.02], [-0.18, 1.38, -0.25], [0.33, -3.54, -0.32], [0.79, 3.42, 2.04], [-2.48, 2.39, 0.16], [1.4, -2.88, 1.27], [-0.62, -3.07, 4.08], [-1.86, 2.44, 0.05], [2.46, 0.18, 2.01], [2.35, 3.23, -1.25], [-0.51, 2.34, 0.88], [1.34, 2.41, -1.24], [-1.56, -0.24, 0.14], [0.28, 0.81, 0.79], [-0.91, -1.86, -2.34], [0.55, 0.28, 0.98], [1.89, -1.98, -0.94], [1.28, 2.75, -1.89], [-1.37, 0.06, -1.91], [-0.06, 0.54, -0.44], [0.42, 0.01, 0.86], [0.31, 0.39, -0.02], [1.25, -1.66, -1.16], [-1.98, 0.09, -0.01], [-0.61, -0.01, -1.71], [-0.16, 0.62, -0.05]],
 "work": [[0.14], [0.28], [0.08], [0.02], [0.06], [0.06], [0.14], [0.14], [0.2], [0.08], [0.04], [0.07], [0.1], [0.07], [0.03], [0.0], [0.16], [0.06], [0.01], [0.03], [0.09], [0.01], [0.0], [0.0], [0.05], [0.03], [0.03], [0.02]]}

Sum of the work: 2.00 eV. Energy above the relaxed shape: 2.12 eV